Tautomers, computed (isolated molecules, 298.15 K, ±1.2 to 3 kJ/mol)

| tautomer A | tautomer B | ΔH (A to B) (kJ/mol) | ΔG (A to B) (kJ/mol) |
| --- | --- | --- | --- |
| CS(=O)(=O)c1c[nH]cn1 | CS(=O)(=O)c1cnc[nH]1 | -5.3 | -5.5 |
| Cc1ccc(-c2c[nH]cn2)cc1 | Cc1ccc(-c2cnc[nH]2)cc1 | 4.1 | 3.6 |
| ClCc1c[nH]cn1 | ClCc1cnc[nH]1 | 1.4 | 1.4 |
| Clc1c[nH]cn1 | Clc1cnc[nH]1 | 7.7 | 7.4 |
| FC(F)(F)c1ccc(-c2c[nH]cn2)cc1 | FC(F)(F)c1ccc(-c2cnc[nH]2)cc1 | 8.5 | 8.1 |
| FC(F)c1c[nH]cn1 | FC(F)c1cnc[nH]1 | 2.7 | 2.3 |
| Fc1ccc(-c2c[nH]cn2)cc1 | Fc1ccc(-c2cnc[nH]2)cc1 | 7.0 | 6.4 |
| Fc1c[nH]cn1 | Fc1cnc[nH]1 | 19.6 | 19.2 |